**Enthalpies of homolysis, computed (isolated molecules, 298.15 K, some bonds left out, machine-learned potential, ±0.5 kcal/mol)**

**CCc1cnccc1F**

bond	radicals formed	enthalpy of homolysis (kcal/mol)
C-F	CCc1[c]ccnc1 + [F] (fluorine atom)	126.4
C-H	CCc1cnc[c]c1F + [H] (hydrogen atom)	115.4
C-H	CCc1cn[c]cc1F + [H] (hydrogen atom)	107.9
C-H	CCc1[c]nccc1F + [H] (hydrogen atom)	107.5
C-C	[CH2]C (ethyl radical) + Fc1[c]cncc1	105.8
C-H	[CH2]Cc1cnccc1F + [H] (hydrogen atom)	102.4
C-H	C[CH]c1cnccc1F + [H] (hydrogen atom)	88.4
C-C	[CH3] (methyl radical) + [CH2]c1cnccc1F	78.4

**ClCc1ccc[nH]1**

bond	radicals formed	enthalpy of homolysis (kcal/mol)
C-H	ClCc1cc[c][nH]1 + [H] (hydrogen atom)	119.8
C-H	ClCc1c[c]c[nH]1 + [H] (hydrogen atom)	119.6
C-H	ClCc1[c]cc[nH]1 + [H] (hydrogen atom)	119.5
C-C	[CH2]Cl + [c]1ccc[nH]1	109.0
N-H	ClCC1=CC=C[N]1 + [H] (hydrogen atom)	93.7
C-H	Cl[CH]c1ccc[nH]1 + [H] (hydrogen atom)	84.3
C-Cl	[Cl] (chlorine atom) + [CH2]c1ccc[nH]1	69.6

**C=CC1CCN(F)C1**

bond	radicals formed	enthalpy of homolysis (kcal/mol)
C-H	[CH]=CC1CCN(F)C1 + [H] (hydrogen atom)	111.4
C-H	C=[C]C1CCN(F)C1 + [H] (hydrogen atom)	108.0
C-C	[CH]=C (vinyl radical) + FN1C[CH]CC1	98.4
C-H	C=CC1[CH]CN(F)C1 + [H] (hydrogen atom)	98.1
C-H	C=C[C]1CCN(F)C1 + [H] (hydrogen atom)	82.7
F-N	C=CC1CC[N]C1 + [F] (fluorine atom)	68.8